Computed bond dissociation enthalpies (isolated molecules, 298.15 K, ±0.5 kcal/mol)

CSCC(C)CF:

| bond | radicals formed | bond dissociation enthalpy (kcal/mol) |
| --- | --- | --- |
| C-S | methyl radical ([CH3]) + CC(CF)C[S] | 72.9 |
| C-S | C[S] + [CH2]C(C)CF | 73.1 |
| C-C | [CH2]SC + C[CH]CF | 81.1 |
| C-C | CSC[CH]CF + methyl radical ([CH3]) | 88.5 |
| C-C | C[CH]CSC + [CH2]F | 89.4 |
| C-H | CS[CH]C(C)CF + hydrogen atom ([H]) | 92.5 |
| C-H | [CH2]SCC(C)CF + hydrogen atom ([H]) | 93.3 |
| C-H | CSC[C](C)CF + hydrogen atom ([H]) | 95.9 |
| C-H | CSCC(C)[CH]F + hydrogen atom ([H]) | 100.1 |
| C-H | [CH2]C(CF)CSC + hydrogen atom ([H]) | 102.1 |
| C-F | [CH2]C(C)CSC + fluorine atom ([F]) | 113.4 |

Nc1cccc(C(=O)OCBr)c1:

| bond | radicals formed | bond dissociation enthalpy (kcal/mol) |
| --- | --- | --- |
| C-Br | [CH2]OC(=O)c1cccc(N)c1 + bromine atom ([Br]) | 66.1 |
| C-O | Nc1cccc(C([O])=O)c1 + [CH2]Br | 84.8 |
| N-H | [NH]c1cccc(C(=O)OCBr)c1 + hydrogen atom ([H]) | 91.1 |
| C-O | Nc1cccc([C]=O)c1 + [O]CBr | 95.0 |
| C-H | Nc1cccc(C(=O)O[CH]Br)c1 + hydrogen atom ([H]) | 97.4 |
| C-N | amino radical ([NH2]) + O=C(OCBr)c1c[c]ccc1 | 103.2 |
| C-C | Nc1c[c]ccc1 + O=[C]OCBr | 107.3 |
| C-H | Nc1[c]c(C(=O)OCBr)ccc1 + hydrogen atom ([H]) | 112.8 |
| C-H | Nc1c[c]cc(C(=O)OCBr)c1 + hydrogen atom ([H]) | 112.9 |
| C-H | Nc1[c]ccc(C(=O)OCBr)c1 + hydrogen atom ([H]) | 113.3 |
| C-H | Nc1cc[c]c(C(=O)OCBr)c1 + hydrogen atom ([H]) | 115.0 |